Calculated conformers of C=CO[C@H](/C=C/Cc1ccccc1)C(C)(C)C (gas phase, atoms numbered as in the SMILES, hydrogens last, machine-learned potential, ±0.1 kcal/mol)

conformer	shape	relative energy (kcal/mol)
1	C1-C2-O3-C4 1°; C2-O3-C4-C5 -76°; O3-C4-C5-C6 132°; C5-C6-C7-C8 118°; C6-C7-C8-C9 -53°	0.00
2	C1-C2-O3-C4 6°; C2-O3-C4-C5 -80°; O3-C4-C5-C6 -10°; C5-C6-C7-C8 5°; C6-C7-C8-C9 -94°	0.28
3	C1-C2-O3-C4 1°; C2-O3-C4-C5 -76°; O3-C4-C5-C6 135°; C5-C6-C7-C8 -117°; C6-C7-C8-C9 75°	0.40
4	C1-C2-O3-C4 6°; C2-O3-C4-C5 -80°; O3-C4-C5-C6 -14°; C5-C6-C7-C8 118°; C6-C7-C8-C9 -61°	0.70
5	C1-C2-O3-C4 6°; C2-O3-C4-C5 -79°; O3-C4-C5-C6 -16°; C5-C6-C7-C8 116°; C6-C7-C8-C9 -85°	0.84